Calculated positions (Å), displacements from the relaxed shape (Å), forces (kJ/mol/Å, ±0.9) and work on the way back, half of force times distance (kJ/mol), distorted molecules. Atoms in the order of the SMILES, hydrogens last

C=C(C)CC(=C=O)C(F)F:

18
positions, displacements, forces, work
C 0.501 0.154 2.188 0.087 -0.067 0.034 -1005.4 429.9 30.5 57.6
C -0.207 0.599 1.130 -0.237 -0.097 0.162 845.4 -171.5 -268.7 113.6
C -1.382 1.286 0.884 -0.105 -0.110 0.127 1797.2 -180.2 -3359.0 297.7
C 1.062 0.516 -0.344 0.158 -0.016 -0.094 -616.9 272.0 -95.6 46.4
C 0.337 -0.483 -1.289 0.018 -0.017 -0.061 151.1 452.4 -285.8 -6.2
C -0.101 -0.167 -2.582 -0.023 -0.054 -0.150 392.9 -377.1 1000.9 69.4
O -0.367 0.363 -3.492 0.067 0.134 -0.010 -251.0 348.4 -714.5 -18.5
C 0.308 -1.723 -0.775 0.105 0.170 0.051 -335.2 -879.1 126.0 89.1
F 1.515 -2.560 -0.584 0.076 -0.125 0.044 -219.7 233.0 -46.7 23.9
F -0.516 -2.586 -1.860 -0.117 0.033 -0.056 172.8 168.4 201.7 13.0
H 1.349 -0.269 2.298 -0.018 0.009 0.022 540.7 -260.7 47.5 5.5
H -0.270 0.386 3.003 -0.060 0.059 -0.028 185.4 -99.7 30.2 8.9
H -1.121 2.460 0.466 -0.009 0.036 0.036 -43.1 -298.6 102.7 3.3
H -1.932 0.828 -0.195 -0.071 -0.076 -0.172 113.8 108.2 334.4 36.9
H -1.793 1.396 1.479 0.076 -0.020 -0.190 -2148.0 491.9 2920.0 363.9
H 1.966 0.285 0.070 0.069 0.090 0.025 211.8 -113.5 79.8 -3.2
H 1.107 1.575 -0.825 0.085 0.082 -0.071 -15.1 -174.3 91.0 11.0
H -0.408 -1.934 0.178 -0.054 0.097 0.077 223.1 50.6 -194.2 11.0

Sum of the work: 1123.6 kJ/mol. Energy above the relaxed shape: 1010.2 kJ/mol

N#Cc1ccc([C@H]2N[C@@H]2B(O)O)cc1:

23
positions, displacements, forces, work
N 3.500 0.075 -4.603 0.000 0.000 0.000 -15.5 -8.8 -14.6 0.0
C 2.828 0.138 -3.663 0.000 0.000 0.000 -21.7 55.7 220.0 0.0
C 2.053 0.274 -2.356 0.061 0.059 0.144 -488.1 -491.1 -1220.2 117.2
C 2.503 0.707 -1.300 0.000 0.000 0.000 394.9 328.1 743.8 0.0
C 1.683 0.781 -0.183 0.000 0.000 0.000 -103.7 -0.9 102.4 0.0
C 0.354 0.364 -0.240 0.000 0.000 0.000 79.8 38.1 51.3 0.0
C -0.487 0.461 0.977 0.000 0.000 0.000 -1.3 -1.0 2.7 0.0
N -1.901 0.822 0.878 0.000 0.000 0.000 0.2 0.9 -1.7 0.0
C -1.541 -0.567 1.259 0.000 0.000 0.000 1.3 1.5 2.4 0.0
B -1.887 -0.894 2.751 0.000 0.000 0.000 0.1 1.4 0.1 0.0
O -1.685 -2.146 3.236 0.000 0.000 0.000 -0.2 0.8 -1.2 0.0
O -2.363 0.099 3.546 0.000 0.000 0.000 1.1 -3.8 1.1 0.0
C -0.146 -0.129 -1.449 0.000 0.000 0.000 -3.5 -31.2 -103.5 0.0
C 0.661 -0.204 -2.572 0.000 0.000 0.000 125.3 96.2 204.3 0.0
H 3.532 1.031 -1.249 0.000 0.000 0.000 3.4 6.6 19.9 0.0
H 2.079 1.168 0.746 0.000 0.000 0.000 -3.8 -0.8 1.2 0.0
H 0.013 0.914 1.824 0.000 0.000 0.000 0.9 -0.2 0.2 0.0
H -2.172 0.870 -0.098 0.000 0.000 0.000 -1.2 0.3 -0.8 0.0
H -1.630 -1.329 0.496 0.000 0.000 0.000 -1.1 -2.5 -1.9 0.0
H -1.928 -2.216 4.162 0.000 0.000 0.000 -0.1 0.2 0.8 0.0
H -2.505 0.888 3.009 0.000 0.000 0.000 -0.2 1.7 -1.8 0.0
H -1.172 -0.467 -1.520 0.000 0.000 0.000 -4.8 -0.1 3.3 0.0
H 0.271 -0.585 -3.504 0.000 0.000 0.000 38.4 8.8 -8.1 0.0

Sum of the work: 117.2 kJ/mol. Energy above the relaxed shape: 105.6 kJ/mol

O=[N+]([O-])c1ccc(CO[SiH3])cc1:

21
positions, displacements, forces, work
O 1.817 3.488 -2.466 0.000 0.000 0.000 -1.5 -1.8 -1.4 0.0
N 2.058 3.200 -1.304 0.000 0.000 0.000 4.4 5.5 0.4 0.0
O 2.843 3.802 -0.585 0.000 0.000 0.000 -1.7 -3.0 0.6 0.0
C 1.352 2.050 -0.726 0.000 0.000 0.000 -4.7 -3.7 0.8 0.0
C 0.453 1.352 -1.514 0.000 0.000 0.000 3.8 2.6 4.1 0.0
C -0.216 0.266 -0.959 0.000 0.000 0.000 -6.5 -8.0 -1.7 0.0
C 0.018 -0.104 0.359 0.000 0.000 0.000 17.3 11.3 14.4 0.0
C -0.690 -1.277 0.983 0.000 0.000 0.000 65.3 103.9 -3.5 0.0
O -1.590 -1.863 0.070 0.000 0.000 0.000 122.4 158.3 25.1 0.0
Si -2.130 -3.167 0.777 0.246 0.094 0.353 -423.0 -219.2 -530.7 156.0
C 0.929 0.621 1.130 0.000 0.000 0.000 -0.5 0.4 -1.7 0.0
C 1.604 1.705 0.594 0.000 0.000 0.000 -1.1 -0.3 -3.0 0.0
H 0.288 1.658 -2.534 0.000 0.000 0.000 -0.8 -0.5 -0.7 0.0
H -0.923 -0.296 -1.549 0.000 0.000 0.000 -1.2 -0.8 -1.9 0.0
H 0.056 -2.011 1.308 0.000 0.000 0.000 16.1 -1.2 3.2 0.0
H -1.227 -0.938 1.875 0.000 0.000 0.000 0.3 10.0 7.7 0.0
H -3.220 -3.091 1.624 0.000 0.000 0.000 -85.5 42.9 193.5 0.0
H -3.197 -3.575 -0.751 0.000 0.000 0.000 134.2 28.1 224.9 0.0
H -1.401 -4.338 0.690 0.000 0.000 0.000 160.3 -125.6 66.4 0.0
H 1.111 0.337 2.158 0.000 0.000 0.000 0.7 -0.2 1.6 0.0
H 2.311 2.279 1.171 0.000 0.000 0.000 1.6 1.0 1.6 0.0

Sum of the work: 156.0 kJ/mol. Energy above the relaxed shape: 210.0 kJ/mol